## Isomers of C10H16N5O5PS, computed (isolated molecules, 298.15 K, from a machine-learned potential, ±1.3 kJ/mol)

isomer,enthalpy above the lowest of these (kJ/mol)
C[P@@](CC(=O)Oc1nccnn1)[C@H]1C[C@@](NO)(S(N)(=O)=O)C1,0
C[P@@](CC(=O)Oc1nccnn1)[C@H]1C[C@](NO)(S(N)(=O)=O)C1,3